Proton affinities (calculated, gas phase, 298.15 K, from a machine-learned potential, ±0.02 eV)

O=C1OC(Br)CC1[N+](=O)[O-]

ion formed: atom | proton affinity (eV)
O=[N+]([O-])C1CC(Br)OC1=[OH+]: O | 7.991
O=C1[OH+]C(Br)CC1[N+](=O)[O-]: O | 7.073

O=C1OC(Br)CC1c1ccccc1

[OH+]=C1OC(Br)CC1c1ccccc1: O | 8.612

O=C1OC(C(=O)O)CC1Br

O=C(O)C1CC(Br)C(=[OH+])O1: O | 8.440
O=C1OC(C(O)=[OH+])CC1Br: O | 8.236
O=C1[OH+]C(C(=O)O)CC1Br: O | 7.855
O=C1OC(C(=O)[OH2+])CC1Br: O | 7.401